**Computed geometry (gas phase, Å, at the energy minimum)**

**N#Cc1ccc([C@H]2C=C[C@H](Cl)C=C2)cc1, C13H10ClN**

Rotational constants (GHz): 2.164, 0.206, 0.202

25
N#Cc1ccc([C@H]2C=C[C@H](Cl)C=C2)cc1
N -4.23 -0.63 -4.02
C -3.39 -0.64 -3.22
C -2.36 -0.64 -2.23
C -1.91 -1.85 -1.70
C -0.91 -1.85 -0.74
C -0.35 -0.65 -0.29
C 0.74 -0.64 0.76
C 2.01 -0.06 0.21
C 2.66 0.96 0.76
C 2.20 1.65 1.99
Cl 3.49 1.49 3.26
C 0.92 1.11 2.54
C 0.28 0.08 1.99
C -0.81 0.55 -0.83
C -1.81 0.56 -1.79
H -2.34 -2.78 -2.04
H -0.56 -2.79 -0.33
H 0.93 -1.69 1.03
H 2.39 -0.52 -0.70
H 3.57 1.33 0.31
H 2.13 2.72 1.84
H 0.54 1.58 3.43
H -0.65 -0.27 2.44
H -0.38 1.48 -0.49
H -2.16 1.50 -2.21

**CS[C@@H]1CC(=O)N(C2CC2)C1, C8H13NOS**

Rotational constants (GHz): 1.884, 0.554, 0.447

24
CS[C@@H]1CC(=O)N(C2CC2)C1
C -2.02 2.82 1.39
S -1.01 3.03 -0.09
C 0.04 1.58 0.08
C 1.10 1.53 -1.03
C 1.39 0.05 -1.19
O 2.31 -0.44 -1.81
N 0.40 -0.63 -0.53
C 0.22 -2.04 -0.65
C 0.07 -2.83 0.62
C 1.33 -2.93 -0.19
C -0.67 0.24 -0.07
H -2.63 1.92 1.33
H -2.68 3.69 1.45
H -1.40 2.79 2.28
H 0.54 1.62 1.05
H 0.70 1.90 -1.97
H 2.01 2.09 -0.80
H -0.36 -2.37 -1.51
H 0.13 -2.27 1.55
H -0.61 -3.66 0.62
H 1.51 -3.83 -0.76
H 2.21 -2.43 0.18
H -1.08 -0.13 0.87
H -1.48 0.31 -0.80

**O/N=C\c1c(CNC2CCOCC2)ccc2c1CCOC2, C16H22N2O3**

Rotational constants (GHz): 0.713, 0.130, 0.115

43
O/N=C\c1c(CNC2CCOCC2)ccc2c1CCOC2
O -1.14 -1.03 -2.69
N -0.56 -2.22 -2.23
C 0.52 -2.00 -1.58
C 1.18 -0.71 -1.29
C 0.55 0.29 -0.53
C -0.85 0.13 -0.00
N -1.01 0.77 1.30
C -2.36 0.72 1.82
C -2.43 1.52 3.12
C -3.83 1.46 3.72
O -4.24 0.12 3.95
C -4.28 -0.61 2.74
C -2.92 -0.69 2.08
C 1.26 1.46 -0.26
C 2.55 1.63 -0.73
C 3.18 0.64 -1.47
C 2.49 -0.54 -1.76
C 3.17 -1.61 -2.58
C 4.38 -1.05 -3.30
O 5.21 -0.35 -2.39
C 4.58 0.85 -1.98
H -1.90 -1.36 -3.18
H 1.00 -2.92 -1.25
H -1.55 0.60 -0.69
H -1.11 -0.94 0.00
H -0.38 0.34 1.96
H -3.01 1.21 1.08
H -1.72 1.09 3.83
H -2.14 2.55 2.93
H -4.54 1.95 3.04
H -3.87 1.96 4.68
H -4.65 -1.60 2.99
H -5.00 -0.14 2.05
H -3.00 -1.25 1.15
H -2.23 -1.22 2.74
H 0.78 2.23 0.33
H 3.09 2.55 -0.50
H 3.48 -2.43 -1.93
H 2.47 -2.02 -3.31
H 4.06 -0.37 -4.10
H 4.99 -1.84 -3.73
H 5.21 1.27 -1.19
H 4.57 1.56 -2.81

**CP(C)c1nnsn1, C3H6N3PS**

Rotational constants (GHz): 3.323, 0.984, 0.816

14
CP(C)c1nnsn1
C -0.53 -1.25 1.31
P -1.12 -0.00 0.11
C -0.72 -0.83 -1.48
C 0.31 1.13 0.18
N 0.58 1.94 -0.90
N 1.57 2.74 -0.66
S 2.12 2.48 0.88
N 1.06 1.30 1.25
H 0.47 -1.60 1.08
H -0.54 -0.83 2.32
H -1.23 -2.09 1.29
H -1.44 -1.63 -1.64
H -0.81 -0.11 -2.28
H 0.29 -1.25 -1.48

**C#C[C@@H]1CCC[C@H](C#N)C1, C9H11N**

Rotational constants (GHz): 2.262, 0.872, 0.661

21
C#C[C@@H]1CCC[C@H](C#N)C1
C -2.37 2.07 -1.91
C -1.70 1.20 -1.41
C -0.87 0.17 -0.78
C -1.34 -0.12 0.65
C -0.47 -1.18 1.30
C 1.00 -0.78 1.30
C 1.47 -0.50 -0.13
C 2.88 -0.10 -0.15
N 3.99 0.23 -0.14
C 0.60 0.58 -0.80
H -2.96 2.84 -2.35
H -0.97 -0.75 -1.37
H -2.39 -0.42 0.63
H -1.29 0.81 1.22
H -0.59 -2.13 0.76
H -0.80 -1.36 2.32
H 1.14 0.12 1.89
H 1.62 -1.56 1.74
H 1.39 -1.42 -0.72
H 0.94 0.76 -1.82
H 0.72 1.52 -0.25

**O=C(CCc1ccccc1)Nc1cccc(Br)c1, C15H14BrNO**

Rotational constants (GHz): 0.493, 0.226, 0.168

32
O=C(CCc1ccccc1)Nc1cccc(Br)c1
O 1.56 1.41 2.15
C 0.79 1.64 1.23
C -0.43 2.52 1.40
C -1.64 1.68 1.86
C -2.01 0.62 0.86
C -2.66 0.97 -0.33
C -2.92 0.02 -1.31
C -2.53 -1.30 -1.11
C -1.88 -1.66 0.06
C -1.62 -0.70 1.04
N 0.92 1.10 -0.02
C 1.75 0.03 -0.39
C 2.97 -0.24 0.23
C 3.73 -1.32 -0.20
C 3.30 -2.14 -1.24
C 2.09 -1.86 -1.84
Br 1.46 -2.96 -3.24
C 1.30 -0.79 -1.43
H -0.67 3.03 0.47
H -0.19 3.27 2.15
H -2.48 2.35 2.03
H -1.39 1.22 2.82
H -2.97 2.00 -0.48
H -3.43 0.31 -2.22
H -2.72 -2.04 -1.88
H -1.57 -2.68 0.22
H -1.10 -0.98 1.95
H 0.12 1.24 -0.63
H 3.30 0.39 1.04
H 4.67 -1.52 0.28
H 3.90 -2.98 -1.57
H 0.35 -0.61 -1.90